Reaction thermochemistry (calculated, isolated molecules, 298.15 K, from a machine-learned potential, ±3 kJ/mol)

reaction	type	ΔH (kJ/mol)
CC=C=CCc1ccco1 + nitric acid (O[N+](=O)[O-]) → CC=C=CCc1cc([N+](=O)[O-])co1 + water (O)	nitration of the aromatic ring with nitric acid	-116.3
OC(O)C=Cc1cccs1 + hydrogen bromide (Br) → OC(O)CC(Br)c1cccs1	addition of hydrogen bromide to the C=C bond	-60.2
CSC(N)C(=O)NCC(C)C + methane (C) → CC(=O)NCC(C)C + CSCN	exchange of groups with methane	27.7